**Isomers (computed, gas phase, 298.15 K, machine-learned potential, ±0.2 kcal/mol)**

C16H22:

isomer	relative enthalpy (kcal/mol)
c1ccc(C[C@@H]2CCCC[C@@H]2C2CC2)cc1	1.3
c1ccc(C[C@@H]2CCCC[C@H]2C2CC2)cc1	0.0

C10H20N2:

isomer	relative enthalpy (kcal/mol)
C1CC[C@@H]2CNCC[C@H]2CNC1	0.0
C1CC[C@@H]2CNCC[C@@H]2CNC1	0.6

C4H5ClN2O:

isomer	relative enthalpy (kcal/mol)
OCc1cc(Cl)[nH]n1	12.8
N#CCN(C=O)CCl	1.9
OCc1c[nH]c(Cl)n1	0.0
N#CCC[C@@H](Cl)N=O	52.6
COc1nc(Cl)c[nH]1	3.9
N#CCOC(=N)CCl	12.0
COc1c[nH]c(Cl)n1	8.5
CC#CNC(=O)NCl	48.2
OCc1cc(Cl)n[nH]1	11.7
C#CNC(=O)NCCl	23.2
COc1cc(Cl)n[nH]1	19.9
COc1cc(Cl)[nH]n1	18.7

C7H14FN:

isomer	relative enthalpy (kcal/mol)
CN(C)[C@@H]1CC[C@@H](F)C1	0.0
CN(C)[C@@H]1CC[C@H](F)C1	1.5

C10H10N2O2:

isomer	relative enthalpy (kcal/mol)
N/C=C\C=C/c1ccc([N+](=O)[O-])cc1	2.5
N/C=C/C=C\c1ccc([N+](=O)[O-])cc1	1.9
N/C=C/C=C/c1ccc([N+](=O)[O-])cc1	0.0
N/C=C\C=C\c1ccc([N+](=O)[O-])cc1	0.5

C7H9NO4:

isomer	relative enthalpy (kcal/mol)
CC(=O)C/C=C/C(=O)C[N+](=O)[O-]	0.0
CC(=O)C/C=C\C(=O)C[N+](=O)[O-]	0.4